Conformers (calculated, gas phase, atoms numbered as in the SMILES, hydrogens last, from a machine-learned potential, ±0.4 kJ/mol)

**COC(=O)[C@H]1C[C@H](NC(C)=O)S[C@H](NCC2CCC2)C1**

{"conformer": "1", "shape": "C1-O2-C3-O4 0°; O2-C3-C5-C6 -23°; C6-C7-N8-C9 99°; C7-N8-C9-C10 177°; S12-C13-N14-C15 176°; C3 on C5 equatorial; N8 on C7 axial; N14 on C13 axial; hydrogen bond N8-H···N14 2.19 Å", "relative_energy_kj_per_mol": 0.0}
{"conformer": "2", "shape": "C1-O2-C3-O4 3°; O2-C3-C5-C6 51°; C6-C7-N8-C9 117°; C7-N8-C9-C10 175°; S12-C13-N14-C15 66°; C3 on C5 axial; N8 on C7 equatorial; N14 on C13 equatorial", "relative_energy_kj_per_mol": 7.6}
{"conformer": "3", "shape": "C1-O2-C3-O4 2°; O2-C3-C5-C6 48°; C6-C7-N8-C9 97°; C7-N8-C9-C10 -180°; S12-C13-N14-C15 -58°; C3 on C5 axial; N8 on C7 equatorial; N14 on C13 equatorial", "relative_energy_kj_per_mol": 20.2}
{"conformer": "4", "shape": "C1-O2-C3-O4 3°; O2-C3-C5-C6 49°; C6-C7-N8-C9 106°; C7-N8-C9-C10 177°; S12-C13-N14-C15 -80°; C3 on C5 axial; N8 on C7 equatorial; N14 on C13 equatorial", "relative_energy_kj_per_mol": 23.1}
{"conformer": "5", "shape": "C1-O2-C3-O4 0°; O2-C3-C5-C6 -170°; C6-C7-N8-C9 144°; C7-N8-C9-C10 172°; S12-C13-N14-C15 77°; C3 on C5 axial; N8 on C7 equatorial; N14 on C13 equatorial", "relative_energy_kj_per_mol": 24.1}

**COC(=O)[C@@H]1C[C@@H](NO)O[C@@H]1/C=N/O**

{"conformer": "1", "shape": "C1-O2-C3-O4 3°; O2-C3-C5-C6 -163°; C6-C7-N8-O9 59°; C7-N8-O9-H23 -130°; O10-C11-C12-N13 124°", "relative_energy_kj_per_mol": 0.0}
{"conformer": "2", "shape": "C1-O2-C3-O4 4°; O2-C3-C5-C6 166°; C6-C7-N8-O9 57°; C7-N8-O9-H23 -128°; O10-C11-C12-N13 -120°", "relative_energy_kj_per_mol": 2.6}
{"conformer": "3", "shape": "C1-O2-C3-O4 3°; O2-C3-C5-C6 -153°; C6-C7-N8-O9 -170°; C7-N8-O9-H23 -107°; O10-C11-C12-N13 129°", "relative_energy_kj_per_mol": 3.5}
{"conformer": "4", "shape": "C1-O2-C3-O4 -4°; O2-C3-C5-C6 36°; C6-C7-N8-O9 -83°; C7-N8-O9-H23 128°; O10-C11-C12-N13 129°", "relative_energy_kj_per_mol": 8.5}

**COC(=O)[C@@H]1C[C@@H](NO)O[C@H]1/C=N/O**

{"conformer": "1", "shape": "C1-O2-C3-O4 1°; O2-C3-C5-C6 -46°; C6-C7-N8-O9 64°; C7-N8-O9-H23 58°; O10-C11-C12-N13 29°; hydrogen bond O9-H···N13 2.07 Å", "relative_energy_kj_per_mol": 0.0}
{"conformer": "2", "shape": "C1-O2-C3-O4 0°; O2-C3-C5-C6 178°; C6-C7-N8-O9 63°; C7-N8-O9-H23 59°; O10-C11-C12-N13 26°; hydrogen bond O9-H···N13 2.04 Å", "relative_energy_kj_per_mol": 0.4}
{"conformer": "3", "shape": "C1-O2-C3-O4 0°; O2-C3-C5-C6 -8°; C6-C7-N8-O9 60°; C7-N8-O9-H23 45°; O10-C11-C12-N13 7°; hydrogen bond O9-H···N13 2.03 Å", "relative_energy_kj_per_mol": 0.9}
{"conformer": "4", "shape": "C1-O2-C3-O4 1°; O2-C3-C5-C6 -103°; C6-C7-N8-O9 58°; C7-N8-O9-H23 -129°; O10-C11-C12-N13 136°", "relative_energy_kj_per_mol": 1.8}

**COC(=O)[C@@H]1C[C@@H](NO)O[C@H]1/C=N\O**

{"conformer": "1", "shape": "C1-O2-C3-O4 -2°; O2-C3-C5-C6 70°; C6-C7-N8-O9 62°; C7-N8-O9-H23 -128°; O10-C11-C12-N13 -167°", "relative_energy_kj_per_mol": 0.0}
{"conformer": "2", "shape": "C1-O2-C3-O4 0°; O2-C3-C5-C6 -101°; C6-C7-N8-O9 64°; C7-N8-O9-H23 48°; O10-C11-C12-N13 -175°; hydrogen bond O9-H···O10 2.20 Å", "relative_energy_kj_per_mol": 3.0}
{"conformer": "3", "shape": "C1-O2-C3-O4 4°; O2-C3-C5-C6 -142°; C6-C7-N8-O9 40°; C7-N8-O9-H23 117°; O10-C11-C12-N13 -157°", "relative_energy_kj_per_mol": 4.4}
{"conformer": "4", "shape": "C1-O2-C3-O4 1°; O2-C3-C5-C6 179°; C6-C7-N8-O9 -180°; C7-N8-O9-H23 124°; O10-C11-C12-N13 -170°", "relative_energy_kj_per_mol": 8.2}

**COC(=O)[C@@H]1C[C@@](O)(F)NC[C@H]1F**

{"conformer": "1", "shape": "C1-O2-C3-O4 0°; O2-C3-C5-C6 -102°; C6-C7-O8-H20 66°; C3 on C5 equatorial; O8 on C7 equatorial; F9 on C7 axial; F13 on C12 equatorial", "relative_energy_kj_per_mol": 0.0}
{"conformer": "2", "shape": "C1-O2-C3-O4 0°; O2-C3-C5-C6 -107°; C6-C7-O8-H20 -174°; C3 on C5 equatorial; O8 on C7 equatorial; F9 on C7 axial; F13 on C12 equatorial", "relative_energy_kj_per_mol": 0.7}
{"conformer": "3", "shape": "C1-O2-C3-O4 -1°; O2-C3-C5-C6 74°; C6-C7-O8-H20 -175°; C3 on C5 equatorial; O8 on C7 equatorial; F9 on C7 axial; F13 on C12 equatorial", "relative_energy_kj_per_mol": 5.0}
{"conformer": "4", "shape": "C1-O2-C3-O4 1°; O2-C3-C5-C6 175°; C6-C7-O8-H20 -50°; hydrogen bond O8-H···O4 1.94 Å", "relative_energy_kj_per_mol": 7.7}
{"conformer": "5", "shape": "C1-O2-C3-O4 -1°; O2-C3-C5-C6 73°; C6-C7-O8-H20 -86°; C3 on C5 equatorial; O8 on C7 equatorial; F9 on C7 axial; F13 on C12 equatorial", "relative_energy_kj_per_mol": 7.8}

**COC(=O)[C@@H]1C[C@](O)(F)NC[C@@H]1F**

{"conformer": "1", "shape": "C1-O2-C3-O4 1°; O2-C3-C5-C6 -179°; C6-C7-O8-H20 171°; C3 on C5 equatorial; O8 on C7 axial; F9 on C7 equatorial; F13 on C12 axial", "relative_energy_kj_per_mol": 0.0}
{"conformer": "2", "shape": "C1-O2-C3-O4 -1°; O2-C3-C5-C6 -9°; C6-C7-O8-H20 171°; C3 on C5 equatorial; O8 on C7 axial; F9 on C7 equatorial; F13 on C12 axial", "relative_energy_kj_per_mol": 1.8}
{"conformer": "3", "shape": "C1-O2-C3-O4 3°; O2-C3-C5-C6 -179°; C6-C7-O8-H20 -69°", "relative_energy_kj_per_mol": 22.1}
{"conformer": "4", "shape": "C1-O2-C3-O4 3°; O2-C3-C5-C6 -175°; C6-C7-O8-H20 -176°", "relative_energy_kj_per_mol": 29.0}
{"conformer": "5", "shape": "C1-O2-C3-O4 -2°; O2-C3-C5-C6 10°; C6-C7-O8-H20 -179°", "relative_energy_kj_per_mol": 31.8}